Reaction enthalpies from bond strengths, calculated (gas phase, 298.15 K, bond dissociation enthalpies in kcal/mol, from a machine-learned potential, ±0.6 kcal/mol):

C#CCN(C)C(=O)CC(N)=O + OO -> NO + C#CCN(C)C(=O)CC(=O)O: ΔH -22.5 kcal/mol
  broken: N-C in C#CCN(C)C(=O)CC(N)=O 101.9, O-O in OO 50.1
  formed: N-O in NO 63.6, C-O in C#CCN(C)C(=O)CC(=O)O 110.9